Bonds broken and formed (calculated, gas phase, 298.15 K, bond dissociation enthalpies in kJ/mol, ±2 kJ/mol)

O=P(O)(O)Oc1cccc(CBr)c1 + hydrogen, [H][H] → hydrogen bromide, Br + Cc1cccc(OP(=O)(O)O)c1: ΔH -62 kJ/mol
  broken: Br-C in O=P(O)(O)Oc1cccc(CBr)c1 244, H-H in hydrogen, [H][H] 435
  formed: Br-H in hydrogen bromide, Br 365, C-H in Cc1cccc(OP(=O)(O)O)c1 376

O=[N+]([O-])Cc1cccc([N+](=O)[O-])c1 + water, O → O=[N+]([O-])c1cccc(CO)c1 + O=[NH+][O-]: ΔH 58 kJ/mol
  broken: C-N in O=[N+]([O-])Cc1cccc([N+](=O)[O-])c1 197, O-H in water, O 496
  formed: C-O in O=[N+]([O-])c1cccc(CO)c1 341, N-H in O=[NH+][O-] 294